**Enthalpies of isomers, calculated (gas phase, 298.15 K)**

**C13H20F3N3O4 (±0.014 eV)**

{"isomer": "CC[C@@](C)(Oc1nnc[nH]1)[C@]1(OC(F)(F)F)CC[C@H]1[C@@H](O)OC", "delta_h_relative_to_the_lowest_isomer_listed_ev": 0.000}
{"isomer": "CC[C@@](C)(Oc1nnc[nH]1)[C@@]1(OC(F)(F)F)CC[C@H]1[C@@H](O)OC", "delta_h_relative_to_the_lowest_isomer_listed_ev": 0.189}
{"isomer": "CC[C@@](C)(Oc1nnc[nH]1)[C@]1(OC(F)(F)F)CC[C@@H]1[C@H](O)OC", "delta_h_relative_to_the_lowest_isomer_listed_ev": 0.207}
{"isomer": "CC[C@@](C)(Oc1nnc[nH]1)[C@]1(OC(F)(F)F)CC[C@@H]1[C@@H](O)OC", "delta_h_relative_to_the_lowest_isomer_listed_ev": 0.241}

**C16H23N3O2 (±0.013 eV)**

{"isomer": "O=C(C1CCC1)[C@@H]1CCNCCC[C@H]1Oc1ccncn1", "delta_h_relative_to_the_lowest_isomer_listed_ev": 0.000}
{"isomer": "O=C(C1CCC1)[C@@H]1CCNCCC[C@@H]1Oc1ccncn1", "delta_h_relative_to_the_lowest_isomer_listed_ev": 0.033}

**C13H19N (±0.03 eV)**

{"isomer": "N[C@@H]1CCCC[C@H]1Cc1ccccc1", "delta_h_relative_to_the_lowest_isomer_listed_ev": 0.000}
{"isomer": "Cc1ccc([C@@H]2CC[C@H](CN)C2)cc1", "delta_h_relative_to_the_lowest_isomer_listed_ev": 0.251}
{"isomer": "C=CC[C@@H](CN)Cc1ccc(C)cc1", "delta_h_relative_to_the_lowest_isomer_listed_ev": 0.875}
{"isomer": "Nc1ccc(CCCC2CCC2)cc1", "delta_h_relative_to_the_lowest_isomer_listed_ev": 0.923}

**C5H8O2S (±0.008 eV)**

{"isomer": "C1O[C@@H]2CO[C@@H]2CS1", "delta_h_relative_to_the_lowest_isomer_listed_ev": 0.000}
{"isomer": "C1O[C@@H]2CO[C@H]2CS1", "delta_h_relative_to_the_lowest_isomer_listed_ev": 0.366}

**C7H13NO2 (±0.009 eV)**

{"isomer": "CC(=O)[C@@H]1CCC[C@H](N)O1", "delta_h_relative_to_the_lowest_isomer_listed_ev": 0.000}
{"isomer": "CC(=O)[C@@H]1CCC[C@@H](N)O1", "delta_h_relative_to_the_lowest_isomer_listed_ev": 0.065}

**C7H15BO2 (±0.009 eV)**

{"isomer": "CC(C)(C)C/C=C/B(O)O", "delta_h_relative_to_the_lowest_isomer_listed_ev": 0.000}
{"isomer": "CC(C)(C)C/C=C\\B(O)O", "delta_h_relative_to_the_lowest_isomer_listed_ev": 0.070}